Computed positions (Å) and forces (eV/Å, ±0.009), a distorted molecule. Atoms in the order of the SMILES, hydrogens last

## C#CCCO[SiH2]c1ccncc1

Energy above the relaxed shape: 1.468 eV

atom x y z Fx Fy Fz
C1 -0.674 2.256 2.508 3.291 -1.788 -0.120
C2 0.423 1.695 2.459 -4.221 2.752 0.217
C3 1.706 1.194 2.317 1.842 -3.409 -1.568
C4 1.760 0.103 1.058 2.544 0.877 4.710
O5 0.947 -0.974 1.442 0.523 0.692 -0.171
Si6 0.456 -1.986 0.289 -2.892 1.824 -0.610
C7 -0.597 -0.950 -0.995 3.695 -4.755 -1.793
C8 -1.272 0.122 -0.685 -3.467 4.121 1.281
C9 -2.051 0.820 -1.682 1.949 -2.489 0.524
N10 -2.068 0.405 -2.934 -0.482 1.647 -0.297
C11 -1.233 -0.545 -3.292 1.020 -2.607 1.608
C12 -0.495 -1.333 -2.395 -1.549 2.742 1.891
H13 -1.599 2.696 2.627 -1.217 0.531 0.109
H14 2.491 1.870 2.099 0.385 1.284 -0.320
H15 2.041 0.702 3.229 -0.124 -0.409 -0.023
H16 1.503 0.684 0.223 -0.652 0.136 -1.499
H17 2.866 -0.202 1.079 -1.529 0.238 -0.573
H18 1.450 -2.580 -0.448 1.805 -1.046 -1.125
H19 -0.364 -2.900 1.002 -0.540 -0.894 0.382
H20 -1.380 0.434 0.376 0.211 -0.011 -0.826
H21 -2.648 1.632 -1.439 -1.062 1.338 0.492
H22 -1.241 -0.935 -4.261 -0.240 0.174 -1.780
H23 0.079 -2.154 -2.698 0.707 -0.947 -0.508